Conformers (calculated, gas phase, atoms numbered as in the SMILES, hydrogens last, machine-learned potential, ±0.1 kcal/mol)

C=C[C@@H]1CN(C#N)CCO1

conformer,shape,ΔE (kcal/mol)
1,C1-C2-C3-C4 120°,0.00
2,C1-C2-C3-C4 116°,0.21
3,C1-C2-C3-C4 -110°,0.28
4,C1-C2-C3-C4 -111°,0.50
5,C1-C2-C3-C4 -14°,0.88

C=C[C@@H]1CN(C(C)(C)C)CCO1

conformer,shape,ΔE (kcal/mol)
1,C1-C2-C3-C4 118°; C4-N5-C6-C7 176°; C2 on C3 equatorial; C6 on N5 equatorial,0.00
2,C1-C2-C3-C4 -13°; C4-N5-C6-C7 176°; C2 on C3 equatorial; C6 on N5 equatorial,1.04
3,C1-C2-C3-C4 116°; C4-N5-C6-C7 166°,7.03
4,C1-C2-C3-C4 130°; C4-N5-C6-C7 -49°,7.85

C=C[C@@H]1CN(C)CCO1

conformer,shape,ΔE (kcal/mol)
1,C1-C2-C3-C4 118°; C2 on C3 equatorial; C6 on N5 equatorial,0.00
2,C1-C2-C3-C4 -13°; C2 on C3 equatorial; C6 on N5 equatorial,0.99
3,C1-C2-C3-C4 118°; C2 on C3 equatorial; C6 on N5 axial,3.73
4,C1-C2-C3-C4 -16°; C2 on C3 equatorial; C6 on N5 axial,4.86
5,C1-C2-C3-C4 142°; C2 on C3 axial; C6 on N5 axial,6.27